Proton affinities, calculated (gas phase, 298.15 K, from a machine-learned potential, ±0.5 kcal/mol)

**NCC1CCCC1S**

ion formed: atom; proton affinity (kcal/mol)
[NH3+]CC1CCCC1S: N; 226.1
NCC1CCCC1[SH2+]: S; 200.1

**O=C(O)C1CCCC1F**

OC(=[OH+])C1CCCC1F: O; 198.5
O=C([OH2+])C1CCCC1F: O; 179.7

**O=CC1CCCC1Br**

[OH+]=CC1CCCC1Br: O; 194.1

**O=CC1CCCC1CO**

OCC1CCCC1C=[OH+]: O; 210.1